Conformers of O=C(O)c1ccnc(C(=O)O)n1 (computed, gas phase, atoms numbered as in the SMILES, hydrogens last, machine-learned potential, ±0.4 kJ/mol)

conformer: shape, ΔE (kJ/mol)
1: O1-C2-O3-H13 180°; O1-C2-C4-C5 0°; N7-C8-C9-O10 180°; C8-C9-O11-H16 0°; hydrogen bond O3-H···N12 2.02 Å; hydrogen bond O11-H···N7 2.01 Å, 0.0
2: O1-C2-O3-H13 -180°; O1-C2-C4-C5 0°; N7-C8-C9-O10 -179°; C8-C9-O11-H16 -180°; hydrogen bond O3-H···N12 2.01 Å, 7.8
3: O1-C2-O3-H13 180°; O1-C2-C4-C5 0°; N7-C8-C9-O10 0°; C8-C9-O11-H16 -180°; hydrogen bond O3-H···N12 2.01 Å, 9.5
4: O1-C2-O3-H13 0°; O1-C2-C4-C5 0°; N7-C8-C9-O10 0°; C8-C9-O11-H16 0°; hydrogen bond O11-H···N12 1.98 Å, 12.7
5: O1-C2-O3-H13 0°; O1-C2-C4-C5 1°; N7-C8-C9-O10 180°; C8-C9-O11-H16 0°; hydrogen bond O11-H···N7 1.99 Å, 14.6